# Bonds broken and formed, computed (gas phase, 298.15 K, bond dissociation enthalpies in kcal/mol, ±0.6 kcal/mol)

FC(F)(F)OC1CCC(C2CO2)CC1 + [H][H] (hydrogen) → OC1CCC(C2CO2)CC1 + FC(F)F (fluoroform): ΔH -3.3 kcal/mol
  broken: O-C in FC(F)(F)OC1CCC(C2CO2)CC1 105.1, H-H in [H][H] (hydrogen) 104.1
  formed: O-H in OC1CCC(C2CO2)CC1 105.9, C-H in FC(F)F (fluoroform) 106.6

NCNC(=O)Nc1ccc(N)cc1 + OO (hydrogen peroxide) → NCNC(=O)NO + Nc1ccc(O)cc1: ΔH -21.4 kcal/mol
  broken: N-C in NCNC(=O)Nc1ccc(N)cc1 105.5, O-O in OO (hydrogen peroxide) 50.1
  formed: N-O in NCNC(=O)NO 66.5, C-O in Nc1ccc(O)cc1 110.5

CCNC(=O)NCSC + O (water) → CCNC(=O)NCO + CS (methanethiol): ΔH 6.2 kcal/mol
  broken: C-S in CCNC(=O)NCSC 68.0, O-H in O (water) 118.6
  formed: C-O in CCNC(=O)NCO 94.3, S-H in CS (methanethiol) 86.1